Relaxed molecules: computed positions (Å); atoms in the order of the SMILES, hydrogens last

# CS/C=C/c1cccc([N+](=O)[O-])c1

Positions:
C1 3.753 1.822 1.820
S2 3.657 0.327 0.820
C3 1.949 0.300 0.485
C4 1.280 -0.830 0.214
C5 -0.123 -0.899 -0.196
C6 -0.782 -2.133 -0.179
C7 -2.120 -2.246 -0.540
C8 -2.839 -1.125 -0.931
C9 -2.173 0.092 -0.952
N10 -2.911 1.291 -1.378
O11 -4.081 1.150 -1.698
O12 -2.310 2.356 -1.384
C13 -0.843 0.229 -0.605
H14 3.310 2.662 1.290
H15 4.809 2.025 1.979
H16 3.264 1.683 2.780
H17 1.463 1.269 0.450
H18 1.796 -1.778 0.309
H19 -0.235 -3.014 0.126
H20 -2.604 -3.211 -0.516
H21 -3.876 -1.177 -1.219
H22 -0.386 1.204 -0.674

Bonds of each atom but hydrogen, with their lengths:
C1: S2 1.801, H14 1.088, H15 1.087, H16 1.086
S2: C1 1.801, C3 1.741
C3: S2 1.741, C4 1.341, H17 1.085
C4: C3 1.341, C5 1.463, H18 1.084
C5: C4 1.463, C6 1.399, C13 1.399
C6: C5 1.399, C7 1.390, H19 1.081
C7: C6 1.390, C8 1.388, H20 1.080
C8: C7 1.388, C9 1.387, H21 1.078
C9: C8 1.387, N10 1.471, C13 1.381
N10: C9 1.471, O11 1.221, O12 1.223
O11: N10 1.221
O12: N10 1.223
C13: C5 1.399, C9 1.381, H22 1.079

Double bonds: C3=C4, N10=O11
Aromatic bonds: C5:C6, C5:C13, C6:C7, C7:C8, C8:C9, C9:C13

# CC(C)(C)[C@H]1CC[C@H]1c1ccccc1

Positions:
C1 -1.685 0.980 -1.560
C2 -1.704 0.139 -0.285
C3 -1.199 -1.268 -0.602
C4 -3.145 0.028 0.221
C5 -0.910 0.868 0.802
C6 -0.691 0.254 2.200
C7 0.612 1.076 2.294
C8 0.626 1.213 0.751
C9 1.539 0.263 0.026
C10 1.982 0.594 -1.256
C11 2.789 -0.268 -1.988
C12 3.178 -1.488 -1.444
C13 2.766 -1.822 -0.159
C14 1.960 -0.953 0.570
H15 -2.309 0.521 -2.330
H16 -2.069 1.984 -1.369
H17 -0.675 1.067 -1.957
H18 -0.218 -1.257 -1.072
H19 -1.896 -1.752 -1.290
H20 -1.140 -1.886 0.295
H21 -3.194 -0.569 1.134
H22 -3.561 1.014 0.437
H23 -3.776 -0.450 -0.529
H24 -1.409 1.832 0.948
H25 -0.486 -0.815 2.143
H26 -1.458 0.428 2.953
H27 0.436 2.041 2.765
H28 1.480 0.611 2.756
H29 0.824 2.218 0.378
H30 1.690 1.545 -1.684
H31 3.116 0.012 -2.980
H32 3.804 -2.163 -2.008
H33 3.072 -2.761 0.280
H34 1.652 -1.237 1.566

Bonds of each atom but hydrogen, with their lengths:
C1: C2 1.528, H15 1.092, H16 1.092, H17 1.089
C2: C1 1.528, C3 1.528, C4 1.531, C5 1.531
C3: C2 1.528, H18 1.088, H19 1.092, H20 1.091
C4: C2 1.531, H21 1.092, H22 1.092, H23 1.090
C5: C2 1.531, C6 1.543, C8 1.575, H24 1.095
C6: C5 1.543, C7 1.543, H25 1.090, H26 1.089
C7: C6 1.543, C8 1.549, H27 1.088, H28 1.088
C8: C5 1.575, C7 1.549, C9 1.504, H29 1.090
C9: C8 1.504, C10 1.396, C14 1.397
C10: C9 1.396, C11 1.389, H30 1.083
C11: C10 1.389, C12 1.391, H31 1.081
C12: C11 1.391, C13 1.390, H32 1.080
C13: C12 1.390, C14 1.391, H33 1.081
C14: C9 1.397, C13 1.391, H34 1.081

Aromatic bonds: C9:C10, C9:C14, C10:C11, C11:C12, C12:C13, C13:C14